Hydrogenation of the C=N bond with [H][H] by substituent, computed (isolated molecules, 298.15 K, ±0.6 kcal/mol)

substituent: molecule; product; reaction enthalpy (kcal/mol)
acetamido: CC(=O)NCC(=N)C(N)=O; CC(=O)NCC(N)C(N)=O; -23.9
dimethylamino: CN(C)CC(=N)C(N)=O; CN(C)CC(N)C(N)=O; -21.3
cyclobutyl: N=C(CC1CCC1)C(N)=O; NC(=O)C(N)CC1CCC1; -20.6
H: CC(=N)C(N)=O; CC(N)C(N)=O; -20.5
methyl: CCC(=N)C(N)=O; CCC(N)C(N)=O; -20.1